Calculated tautomeric equilibria (gas phase, 298.15 K, machine-learned potential, ±1.7 kJ/mol):

tautomer A          tautomer B        ΔH (A to B) (kJ/mol)  ΔG (A to B) (kJ/mol)
C=C1C=CC(C(=C)O)S1  CC(=O)c1ccc(C)s1  -130                  -134
C=C(O)c1ccc(C)s1    CC(=O)c1ccc(C)s1  -56                   -59
C=c1ccc(=C(C)O)s1   CC(=O)c1ccc(C)s1  -95                   -98
C=C1C=CC(C(C)=O)S1  CC(=O)c1ccc(C)s1  -86                   -88